## Effects of one substituent (computed, gas phase, 298.15 K, machine-learned potential, ±0.5 kcal/mol)

### Bond dissociation enthalpy

| substituent | molecule | product | bond dissociation enthalpy (kcal/mol) |
| --- | --- | --- | --- |
| cyclobutyl | O=C(C[SiH3])C(=O)CC1CCC1 | O=[C]C[SiH3] + O=[C]CC1CCC1 | 73.8 |
| H | CC(=O)C(=O)C[SiH3] | C[C]=O + O=[C]C[SiH3] | 73.8 |
| trifluoromethoxy | O=C(C[SiH3])C(=O)COC(F)(F)F | O=[C]C[SiH3] + O=[C]COC(F)(F)F | 74.1 |
| chloromethyl | O=C(C[SiH3])C(=O)CCCl | O=[C]C[SiH3] + O=[C]CCCl | 74.1 |
| acetoxy | CC(=O)OCC(=O)C(=O)C[SiH3] | CC(=O)OC[C]=O + O=[C]C[SiH3] | 74.5 |
| 4-nitrophenyl | O=C(C[SiH3])C(=O)Cc1ccc([N+](=O)[O-])cc1 | O=[C]C[SiH3] + O=[C]Cc1ccc([N+](=O)[O-])cc1 | 75.6 |

| substituent | molecule | product | bond dissociation enthalpy (kcal/mol) |
| --- | --- | --- | --- |
| methylthio | CSc1ccc(S(C)(=O)=O)[nH]1 | CSc1c[c]c(S(C)(=O)=O)[nH]1 + [H] | 120.2 |
| dimethylamino | CN(C)c1ccc(S(C)(=O)=O)[nH]1 | CN(C)c1c[c]c(S(C)(=O)=O)[nH]1 + [H] | 120.3 |
| cyclopropyl | CS(=O)(=O)c1ccc(C2CC2)[nH]1 | CS(=O)(=O)c1[c]cc(C2CC2)[nH]1 + [H] | 120.3 |
| amino | CS(=O)(=O)c1ccc(N)[nH]1 | CS(=O)(=O)c1[c]cc(N)[nH]1 + [H] | 120.3 |
| benzyl | CS(=O)(=O)c1ccc(Cc2ccccc2)[nH]1 | CS(=O)(=O)c1[c]cc(Cc2ccccc2)[nH]1 + [H] | 120.3 |
| isopropyl | CC(C)c1ccc(S(C)(=O)=O)[nH]1 | CC(C)c1c[c]c(S(C)(=O)=O)[nH]1 + [H] | 120.4 |
| tert-butyl | CC(C)(C)c1ccc(S(C)(=O)=O)[nH]1 | CC(C)(C)c1c[c]c(S(C)(=O)=O)[nH]1 + [H] | 120.4 |
| ethyl | CCc1ccc(S(C)(=O)=O)[nH]1 | CCc1c[c]c(S(C)(=O)=O)[nH]1 + [H] | 120.4 |
| aminomethyl | CS(=O)(=O)c1ccc(CN)[nH]1 | CS(=O)(=O)c1[c]cc(CN)[nH]1 + [H] | 120.4 |
| methoxy | COc1ccc(S(C)(=O)=O)[nH]1 | COc1c[c]c(S(C)(=O)=O)[nH]1 + [H] | 120.4 |
| mercapto | CS(=O)(=O)c1ccc(S)[nH]1 | CS(=O)(=O)c1[c]cc(S)[nH]1 + [H] | 120.4 |
| methyl | Cc1ccc(S(C)(=O)=O)[nH]1 | Cc1c[c]c(S(C)(=O)=O)[nH]1 + [H] | 120.5 |
| hydroxy | CS(=O)(=O)c1ccc(O)[nH]1 | CS(=O)(=O)c1[c]cc(O)[nH]1 + [H] | 120.5 |
| phenyl | CS(=O)(=O)c1ccc(-c2ccccc2)[nH]1 | CS(=O)(=O)c1[c]cc(-c2ccccc2)[nH]1 + [H] | 120.5 |
| hydroxymethyl | CS(=O)(=O)c1ccc(CO)[nH]1 | CS(=O)(=O)c1[c]cc(CO)[nH]1 + [H] | 120.6 |
| bromo | CS(=O)(=O)c1ccc(Br)[nH]1 | CS(=O)(=O)c1[c]cc(Br)[nH]1 + [H] | 120.6 |
| H | CS(=O)(=O)c1ccc[nH]1 | CS(=O)(=O)c1[c]cc[nH]1 + [H] | 120.6 |
| acetyl | CC(=O)c1ccc(S(C)(=O)=O)[nH]1 | CC(=O)c1c[c]c(S(C)(=O)=O)[nH]1 + [H] | 120.7 |
| chloro | CS(=O)(=O)c1ccc(Cl)[nH]1 | CS(=O)(=O)c1[c]cc(Cl)[nH]1 + [H] | 120.7 |
| vinyl | C=Cc1ccc(S(C)(=O)=O)[nH]1 | C=Cc1c[c]c(S(C)(=O)=O)[nH]1 + [H] | 120.7 |
| fluoro | CS(=O)(=O)c1ccc(F)[nH]1 | CS(=O)(=O)c1[c]cc(F)[nH]1 + [H] | 120.7 |
| carbamoyl | CS(=O)(=O)c1ccc(C(N)=O)[nH]1 | CS(=O)(=O)c1[c]cc(C(N)=O)[nH]1 + [H] | 120.7 |
| methoxycarbonyl | COC(=O)c1ccc(S(C)(=O)=O)[nH]1 | COC(=O)c1c[c]c(S(C)(=O)=O)[nH]1 + [H] | 120.8 |
| ethynyl | C#Cc1ccc(S(C)(=O)=O)[nH]1 | C#Cc1c[c]c(S(C)(=O)=O)[nH]1 + [H] | 120.8 |
| acetoxy | CC(=O)Oc1ccc(S(C)(=O)=O)[nH]1 | CC(=O)Oc1c[c]c(S(C)(=O)=O)[nH]1 + [H] | 120.8 |
| formyl | CS(=O)(=O)c1ccc(C=O)[nH]1 | CS(=O)(=O)c1[c]cc(C=O)[nH]1 + [H] | 120.9 |
| methylsulfonyl | CS(=O)(=O)c1ccc(S(C)(=O)=O)[nH]1 | CS(=O)(=O)c1[c]cc(S(C)(=O)=O)[nH]1 + [H] | 120.9 |
| carboxy | CS(=O)(=O)c1ccc(C(=O)O)[nH]1 | CS(=O)(=O)c1[c]cc(C(=O)O)[nH]1 + [H] | 120.9 |
| acetamido | CC(=O)Nc1ccc(S(C)(=O)=O)[nH]1 | CC(=O)Nc1c[c]c(S(C)(=O)=O)[nH]1 + [H] | 120.9 |
| nitro | CS(=O)(=O)c1ccc([N+](=O)[O-])[nH]1 | CS(=O)(=O)c1[c]cc([N+](=O)[O-])[nH]1 + [H] | 121.2 |
| trifluoromethyl | CS(=O)(=O)c1ccc(C(F)(F)F)[nH]1 | CS(=O)(=O)c1[c]cc(C(F)(F)F)[nH]1 + [H] | 121.2 |
| cyano | CS(=O)(=O)c1ccc(C#N)[nH]1 | CS(=O)(=O)c1[c]cc(C#N)[nH]1 + [H] | 121.3 |

### Deprotonation enthalpy

| substituent | molecule | product | deprotonation enthalpy (kcal/mol) |
| --- | --- | --- | --- |
| nitro | O=C(NC(C1CC1)[N+](=O)[O-])c1ccccc1 | O=C(N[C-](C1CC1)[N+](=O)[O-])c1ccccc1 | 345.0 |
| formyl | O=CC(NC(=O)c1ccccc1)C1CC1 | O=C[C-](NC(=O)c1ccccc1)C1CC1 | 348.9 |
| acetyl | CC(=O)C(NC(=O)c1ccccc1)C1CC1 | CC(=O)[C-](NC(=O)c1ccccc1)C1CC1 | 353.2 |
| cyano | N#CC(NC(=O)c1ccccc1)C1CC1 | N#C[C-](NC(=O)c1ccccc1)C1CC1 | 357.9 |
| methoxycarbonyl | COC(=O)C(NC(=O)c1ccccc1)C1CC1 | COC(=O)[C-](NC(=O)c1ccccc1)C1CC1 | 359.8 |
| carboxy | O=C(NC(C(=O)O)C1CC1)c1ccccc1 | O=C(N[C-](C(=O)O)C1CC1)c1ccccc1 | 360.1 |
| methylsulfonyl | CS(=O)(=O)C(NC(=O)c1ccccc1)C1CC1 | CS(=O)(=O)[C-](NC(=O)c1ccccc1)C1CC1 | 360.2 |
| carbamoyl | NC(=O)C(NC(=O)c1ccccc1)C1CC1 | NC(=O)[C-](NC(=O)c1ccccc1)C1CC1 | 361.3 |